Isomers, calculated (gas phase, 298.15 K, ±0.012 eV):

C13H20NO2P:

| isomer | enthalpy above the lowest of these (eV) |
| --- | --- |
| CO/C(CP(C)C)=N\Cc1ccc(OC)cc1 | 0.187 |
| CO/C(CP(C)C)=N/Cc1ccc(OC)cc1 | 0.000 |

C14H17BFN5O3:

| isomer | enthalpy above the lowest of these (eV) |
| --- | --- |
| N[C@]1(NCc2cc(F)cc(C=O)c2)Cc2nn[nH]c2[C@H](B(O)O)C1 | 0.173 |
| N[C@]1(NCc2cc(F)cc(C=O)c2)Cc2nn[nH]c2[C@@H](B(O)O)C1 | 0.000 |

C11H8F3NO2:

| isomer | enthalpy above the lowest of these (eV) |
| --- | --- |
| N#Cc1ccc([C@H](O)/C=C/OC(F)(F)F)cc1 | 0.006 |
| N#Cc1ccc([C@H](O)/C=C\OC(F)(F)F)cc1 | 0.000 |

C9H17BF3NO4:

| isomer | enthalpy above the lowest of these (eV) |
| --- | --- |
| CC(C)[C@]1(OC(F)(F)F)C[C@@](C)(B(O)O)[C@H](N)O1 | 0.179 |
| CC(C)[C@]1(OC(F)(F)F)C[C@](C)(B(O)O)[C@@H](N)O1 | 0.046 |
| CC(C)[C@]1(OC(F)(F)F)C[C@](C)(B(O)O)[C@H](N)O1 | 0.039 |
| CC(C)[C@]1(OC(F)(F)F)C[C@@](C)(B(O)O)[C@@H](N)O1 | 0.000 |

C6H7FO2:

| isomer | enthalpy above the lowest of these (eV) |
| --- | --- |
| O=C(O)C/C=C\C=C\F | 0.066 |
| O=C(O)C/C=C\C=C/F | 0.054 |
| O=C(O)C/C=C/C=C/F | 0.024 |
| O=C(O)C/C=C/C=C\F | 0.000 |

C6H8O:

| isomer | enthalpy above the lowest of these (eV) |
| --- | --- |
| C[C@H]1C=C1[C@H]1CO1 | 2.153 |
| CC#C[C@H]1CCO1 | 1.283 |
| C#C/C(C)=C/OC | 1.063 |
| C=C[C@H](O)C#CC | 0.855 |
| CC#CCC(C)=O | 0.000 |